Calculated bond lengths and angles of O/N=C/N[C@H]1C[C@@H]2OCCC[C@@]23CCCN[C@H]13 (gas phase, atoms numbered as in the SMILES, hydrogens last)

bond: length (Å)
O1-N2: 1.419
N2=C3: 1.278
C3-N4: 1.375
N4-C5: 1.452
C5-C6: 1.552
C6-C7: 1.550
C7-O8: 1.415
O8-C9: 1.419
C9-C10: 1.516
C10-C11: 1.525
C11-C12: 1.536
C12-C13: 1.527
C13-C14: 1.534
C14-C15: 1.526
C15-N16: 1.465
N16-C17: 1.445
C17-C5: 1.518
C12-C7: 1.535
C17-C12: 1.526

angle: value (degrees)
O1-N2-C3: 108.8
N2-C3-N4: 121.5
C3-N4-C5: 118.8
N4-C5-C6: 116.1
N4-C5-C17: 110.5
C6-C5-C17: 103.3
C5-C6-C7: 106.0
C6-C7-O8: 115.2
C6-C7-C12: 104.3
O8-C7-C12: 115.4
C7-O8-C9: 114.3
O8-C9-C10: 111.7
C9-C10-C11: 109.7
C10-C11-C12: 110.3